**Electron affinities of radicals, calculated (gas phase, 298.15 K, from a machine-learned potential, ±2 kJ/mol)**

| radical | anion | electron affinity (kJ/mol) |
| --- | --- | --- |
| [CH2]C(=O)C1CC1NN | [CH2-]C(=O)C1CC1NN | 204 |
| CC(=O)C1CC1N[NH] | CC(=O)C1CC1N[NH-] | 41 |
| [O]OCC(=O)NCCc1ccccc1 | O=C(CO[O-])NCCc1ccccc1 | 230 |
| O=C(COO)[N]CCc1ccccc1 | O=C(COO)[N-]CCc1ccccc1 | 332 |